Calculated electron affinities of radicals (isolated molecules, 298.15 K, ±1.9 kJ/mol)

radical: anion | electron affinity (kJ/mol)
- C=CC=CC=C[O]: C=CC=CC=C[O-] | 194
- C=CC=CC=CC[O]: C=CC=CC=CC[O-] | 211